## Calculated isomers (gas phase, 298.15 K)

### C9H13NO2 (±0.2 kcal/mol)

isomer: relative enthalpy (kcal/mol)
CN(C)[C@H]1C=C[C@H](C(=O)O)C=C1: 2.1
CN(C)[C@H]1C=C[C@@H](C(=O)O)C=C1: 0.0

### C12H9FO3 (±0.7 kcal/mol)

CC(=O)Oc1ccc(-c2ccc(F)cc2)o1: 11.2
O=C(O)Cc1ccc(-c2ccc(F)cc2)o1: 0.0

### C9H19NO (±0.2 kcal/mol)

CCC/N=C(/CC(C)C)OC: 4.5
CCC/N=C(\CC(C)C)OC: 0.0

### C9H9NO3 (±0.2 kcal/mol)

C#C[C@@H]1C(=O)NC(=O)[C@@H]1CC(C)=O: 0.7
C#C[C@@H]1C(=O)NC(=O)[C@H]1CC(C)=O: 0.0

### C13H16O4 (±0.7 kcal/mol)

COC(=O)C[C@@H](CC=O)c1ccc(OC)cc1: 38.5
COc1ccc(C[C@@H](C)OC(=O)CC=O)cc1: 35.4
CC(=O)C[C@@H](C)OC(=O)COc1ccccc1: 29.6
CC(=O)CC(=O)O[C@@H](C)COc1ccccc1: 28.4
COc1ccc([C@@H](CCC(C)=O)C(=O)O)cc1: 21.0
CC(=O)OCC(=O)O[C@@H](C)Cc1ccccc1: 10.7
Cc1ccc(C[C@@H](C)OC(=O)CC(=O)O)cc1: 1.5
C[C@@H](Cc1ccccc1)OC(=O)CCC(=O)O: 0.0

### C14H24N5O3P (±0.3 kcal/mol)

CN(C[P@@](C)c1n[nH]cc1C(=O)O[C@@H]1CCCN1)[C@@H]1NCCO1: 2.8
CN(C[P@@](C)c1n[nH]cc1C(=O)O[C@H]1CCCN1)[C@@H]1NCCO1: 0.7
CN(C[P@@](C)c1n[nH]cc1C(=O)O[C@@H]1CCCN1)[C@H]1NCCO1: 0.4
CN(C[P@@](C)c1n[nH]cc1C(=O)O[C@H]1CCCN1)[C@H]1NCCO1: 0.0

### C13H19F2N3OS (±0.3 kcal/mol)

CN(C)[C@@]1(F)CC[C@@]2(/C(=C\[C@@H]3N[C@H]3F)C(N)=O)S[C@H]2C1: 2.0
CN(C)[C@@]1(F)CC[C@@]2(/C(=C\[C@H]3N[C@@H]3F)C(N)=O)S[C@H]2C1: 0.0

### C15H16N2O2S (±0.9 kcal/mol)

O=C[C@@]12C[C@@H](Nc3cccc4c(CO)scc34)N[C@@H]1C2: 28.7
CSc1ccnc(CC(=O)c2ccncc2)c1CCO: 0.0